# Calculated dissociation curves of CC#CN(C)C and N (ammonia), C···N (gas phase, molecules kept rigid in the shapes that they have in contact, zero with the same shapes far apart, machine-learned potential, ±0.004 eV)

distance (Å): energy (eV)
2.93: -0.087
3.13: -0.156
3.33: -0.172
3.53: -0.163
3.73: -0.145
4.03: -0.113
4.33: -0.085
4.83: -0.052
5.33: -0.032
6.33: -0.014
7.33: -0.007
9.33: -0.002